Calculated torsional energies of CS[C@H]1CC[C@@H](SC)CC1 (isolated molecules, the rest relaxed at each angle, atoms numbered as in the SMILES, hydrogens last, machine-learned potential, ±0.1 kcal/mol):

C1-S2-C3-C4 angle (degrees): relative energy (kcal/mol)
- -120: 4.7
- -60: 4.7
- 0: 4.5
- 60: 0.1
- 120: 1.3
- 180: 0.1